Enthalpies of homolysis (calculated, gas phase, 298.15 K, from a machine-learned potential, ±0.5 kcal/mol)

**CSc1cc(CO)on1**

| bond | radicals formed | enthalpy of homolysis (kcal/mol) |
| --- | --- | --- |
| C-S | [CH3] (methyl radical) + OCc1cc([S])no1 | 72.8 |
| C-O | [CH2]c1cc(SC)no1 + [OH] (hydroxyl radical) | 80.1 |
| C-H | CSc1cc([CH]O)on1 + [H] (hydrogen atom) | 84.2 |
| C-S | C[S] + OCc1c[c]no1 | 91.9 |
| C-H | [CH2]Sc1cc(CO)on1 + [H] (hydrogen atom) | 95.9 |
| O-H | CSc1cc(C[O])on1 + [H] (hydrogen atom) | 105.9 |
| C-C | CSc1c[c]on1 + [CH2]O | 106.2 |
| C-H | CSc1[c]c(CO)on1 + [H] (hydrogen atom) | 121.9 |

**SC1CNCCO1**

| bond | radicals formed | enthalpy of homolysis (kcal/mol) |
| --- | --- | --- |
| C-S | [SH] (sulfanyl radical) + [CH]1CNCCO1 | 74.2 |
| S-H | [S]C1CNCCO1 + [H] (hydrogen atom) | 88.1 |
| C-H | SC1[CH]NCCO1 + [H] (hydrogen atom) | 91.7 |
| C-H | SC1CN[CH]CO1 + [H] (hydrogen atom) | 93.4 |
| C-H | S[C]1CNCCO1 + [H] (hydrogen atom) | 94.1 |
| N-H | SC1C[N]CCO1 + [H] (hydrogen atom) | 95.8 |
| C-H | SC1CNC[CH]O1 + [H] (hydrogen atom) | 99.1 |

**C=CC1CCC(C#N)C1**

| bond | radicals formed | enthalpy of homolysis (kcal/mol) |
| --- | --- | --- |
| C-H | C=C[C]1CCC(C#N)C1 + [H] (hydrogen atom) | 81.5 |
| C-H | C=CC1CC[C](C#N)C1 + [H] (hydrogen atom) | 87.8 |
| C-H | C=CC1[CH]CC(C#N)C1 + [H] (hydrogen atom) | 97.1 |
| C-C | [CH]=C (vinyl radical) + N#CC1C[CH]CC1 | 97.3 |
| C-H | C=CC1C[CH]C(C#N)C1 + [H] (hydrogen atom) | 97.7 |
| C-H | C=CC1[CH]C(C#N)CC1 + [H] (hydrogen atom) | 98.1 |
| C-H | C=[C]C1CCC(C#N)C1 + [H] (hydrogen atom) | 108.1 |
| C-H | [CH]=CC1CCC(C#N)C1 + [H] (hydrogen atom) | 111.5 |
| C-C | C=CC1C[CH]CC1 + [C]#N | 117.5 |

**NNC1OCC1C(=O)O**

| bond | radicals formed | enthalpy of homolysis (kcal/mol) |
| --- | --- | --- |
| N-N | [NH2] (amino radical) + [NH]C1OCC1C(=O)O | 67.7 |
| C-N | [NH]N + O=C(O)C1[CH]OC1 | 73.1 |
| N-H | N[N]C1OCC1C(=O)O + [H] (hydrogen atom) | 81.0 |
| N-H | [NH]NC1OCC1C(=O)O + [H] (hydrogen atom) | 84.5 |
| C-C | NNC1[CH]CO1 + O=[C]O | 93.7 |
| C-H | NNC1O[CH]C1C(=O)O + [H] (hydrogen atom) | 95.8 |
| C-H | NN[C]1OCC1C(=O)O + [H] (hydrogen atom) | 95.9 |
| C-H | NNC1OC[C]1C(=O)O + [H] (hydrogen atom) | 96.6 |
| O-H | NNC1OCC1C([O])=O + [H] (hydrogen atom) | 109.4 |
| C-O | NNC1OCC1[C]=O + [OH] (hydroxyl radical) | 109.7 |

**FC(F)C1=CC1**

| bond | radicals formed | enthalpy of homolysis (kcal/mol) |
| --- | --- | --- |
| C-H | F[C](F)C1=CC1 + [H] (hydrogen atom) | 88.0 |
| C-H | FC(F)C1=C[CH]1 + [H] (hydrogen atom) | 100.8 |
| C-C | F[CH]F + [C]1=CC1 | 101.5 |
| C-F | [F] (fluorine atom) + F[CH]C1=CC1 | 101.7 |
| C-H | FC(F)C1=[C]C1 + [H] (hydrogen atom) | 110.1 |

**SC1CCN(C2CC2)C1**

| bond | radicals formed | enthalpy of homolysis (kcal/mol) |
| --- | --- | --- |
| C-S | [SH] (sulfanyl radical) + [CH]1CCN(C2CC2)C1 | 72.7 |
| S-H | [S]C1CCN(C2CC2)C1 + [H] (hydrogen atom) | 87.7 |
| C-N | SC1CC[N]C1 + [CH]1CC1 | 88.9 |
| C-H | SC1[CH]N(C2CC2)CC1 + [H] (hydrogen atom) | 90.3 |
| C-H | SC1C[CH]N(C2CC2)C1 + [H] (hydrogen atom) | 91.0 |
| C-H | S[C]1CCN(C2CC2)C1 + [H] (hydrogen atom) | 92.6 |
| C-H | SC1[CH]CN(C2CC2)C1 + [H] (hydrogen atom) | 96.1 |
| C-H | SC1CCN([C]2CC2)C1 + [H] (hydrogen atom) | 99.4 |
| C-H | SC1CCN(C2[CH]C2)C1 + [H] (hydrogen atom) | 109.5 |

**CC(C)CC=CC=O**

| bond | radicals formed | enthalpy of homolysis (kcal/mol) |
| --- | --- | --- |
| C-C | C[CH]C (isopropyl radical) + [CH2]C=CC=O | 71.6 |
| C-H | CC(C)[CH]C=CC=O + [H] (hydrogen atom) | 84.0 |
| C-C | [CH3] (methyl radical) + C[CH]CC=CC=O | 89.3 |
| C-H | CC(C)CC=C[C]=O + [H] (hydrogen atom) | 90.2 |
| C-H | C[C](C)CC=CC=O + [H] (hydrogen atom) | 97.2 |
| C-C | [CH]=CCC(C)C + [CH]=O (formyl radical) | 98.4 |
| C-H | [CH2]C(C)CC=CC=O + [H] (hydrogen atom) | 101.8 |
| C-C | [CH2]C(C)C + [CH]=CC=O | 103.4 |
| C-H | CC(C)C[C]=CC=O + [H] (hydrogen atom) | 108.5 |
| C-H | CC(C)CC=[C]C=O + [H] (hydrogen atom) | 110.2 |

**C=CC=CC(=O)C(C)C**

| bond | radicals formed | enthalpy of homolysis (kcal/mol) |
| --- | --- | --- |
| C-C | C=CC=CC(=O)[CH]C + [CH3] (methyl radical) | 79.3 |
| C-C | C=CC=C[C]=O + C[CH]C (isopropyl radical) | 81.4 |
| C-H | C=CC=CC(=O)[C](C)C + [H] (hydrogen atom) | 88.2 |
| C-C | [CH]=CC=C + CC(C)[C]=O | 97.0 |
| C-H | C=[C]C=CC(=O)C(C)C + [H] (hydrogen atom) | 98.2 |
| C-H | C=C[C]=CC(=O)C(C)C + [H] (hydrogen atom) | 101.2 |
| C-H | [CH2]C(C)C(=O)C=CC=C + [H] (hydrogen atom) | 101.2 |
| C-H | C=CC=[C]C(=O)C(C)C + [H] (hydrogen atom) | 110.8 |
| C-H | [CH]=CC=CC(=O)C(C)C + [H] (hydrogen atom) | 112.2 |
| C-C | [CH]=C (vinyl radical) + [CH]=CC(=O)C(C)C | 116.3 |